Acidities (computed, gas phase, 298.15 K, machine-learned potential, ±1.9 kJ/mol)

CC(=O)C=CC(C)=O:

ion formed: atom, deprotonation enthalpy (kJ/mol)
[CH2-]C(=O)C=CC(C)=O: C, 1476.4

CC(=O)C=CC(F)(F)F:

[CH2-]C(=O)C=CC(F)(F)F: C, 1468.4

CC(=O)C=CNC(C)=O:

CC(=O)C=C[N-]C(C)=O: N, 1437.8
[CH2-]C(=O)C=CNC(C)=O: C, 1480.3
[CH2-]C(=O)NC=CC(C)=O: C, 1497.4

CC(=O)C=CP(C)C:

[CH2-]C(=O)C=CP(C)C: C, 1505.9

CC=CC(=O)CBr:

CC=CC(=O)[CH-]Br: C, 1487.7

CC=CC(=O)CCC#N:

CC=CC(=O)[CH-]CC#N: C, 1469.7
CC=CC(=O)C[CH-]C#N: C, 1525.4

CC=CC(=O)CCl:

CC=CC(=O)[CH-]Cl: C, 1480.3